## Calculated enthalpies of isomers (isolated molecules, 298.15 K)

### C6H10O2 (±0.8 kJ/mol)

isomer: enthalpy above the lowest of these (kJ/mol)
C1C[C@H]2CO[C@@H]2CO1: 53.0
C1C[C@H]2CO[C@H]2CO1: 0.0

### C11H8F3N (±3 kJ/mol)

C=Cc1cc2cccc(C(F)(F)F)c2[nH]1: 44.2
N#Cc1cccc(C(F)(F)F)c1C1CC1: 135.4
C=Cc1ccc2c(C(F)(F)F)c[nH]c2c1: 52.0
FC(F)(F)c1ccc(-c2ccc[nH]2)cc1: 27.8
C/C(=C\c1ccc(C#N)cc1)C(F)(F)F: 81.0
FC(F)(F)c1ccc(-n2cccc2)cc1: 57.5
C=Cc1c[nH]c2cc(C(F)(F)F)ccc12: 52.8
Cc1ccc2ccc(C(F)(F)F)nc2c1: 0.0